# Bond dissociation enthalpy by substituent (calculated, gas phase, 298.15 K, machine-learned potential, ±0.5 kcal/mol)

| substituent | molecule | product | bond dissociation enthalpy (kcal/mol) |
| --- | --- | --- | --- |
| methoxy | COCNC(=O)NCCN | COC[NH] + NCCN[C]=O | 95.1 |
| cyano | N#CCNC(=O)NCCN | N#CC[NH] + NCCN[C]=O | 95.6 |
| fluoro | NCCNC(=O)NCF | NCCN[C]=O + [NH]CF | 94.0 |
| ethynyl | C#CCNC(=O)NCCN | C#CC[NH] + NCCN[C]=O | 93.9 |
| bromo | NCCNC(=O)NCBr | NCCN[C]=O + [NH]CBr | 94.4 |
| methoxycarbonyl | COC(=O)CNC(=O)NCCN | COC(=O)C[NH] + NCCN[C]=O | 94.1 |
| dimethylamino | CN(C)CNC(=O)NCCN | CN(C)C[NH] + NCCN[C]=O | 95.3 |
| methylthio | CSCNC(=O)NCCN | CSC[NH] + NCCN[C]=O | 94.5 |
| acetamido | CC(=O)NCNC(=O)NCCN | CC(=O)NC[NH] + NCCN[C]=O | 97.4 |
| mercapto | NCCNC(=O)NCS | NCCN[C]=O + [NH]CS | 92.8 |
| methylsulfonyl | CS(=O)(=O)CNC(=O)NCCN | CS(=O)(=O)C[NH] + NCCN[C]=O | 98.5 |
| vinyl | C=CCNC(=O)NCCN | C=CC[NH] + NCCN[C]=O | 94.2 |

| substituent | molecule | product | bond dissociation enthalpy (kcal/mol) |
| --- | --- | --- | --- |
| methyl | CCC(=O)NCOC | CCC(=O)N[CH]OC + [H] | 94.9 |
| acetamido | COCNC(=O)CNC(C)=O | CO[CH]NC(=O)CNC(C)=O + [H] | 94.6 |
| methylperoxy | COCNC(=O)COOC | CO[CH]NC(=O)COOC + [H] | 95.0 |
| acetyl | COCNC(=O)CC(C)=O | CO[CH]NC(=O)CC(C)=O + [H] | 94.4 |
| hydroxy | COCNC(=O)CO | CO[CH]NC(=O)CO + [H] | 95.1 |
| isopropyl | COCNC(=O)CC(C)C | CO[CH]NC(=O)CC(C)C + [H] | 93.4 |
| methoxy | COCNC(=O)COC | CO[CH]NC(=O)COC + [H] | 94.6 |
| tert-butyl | COCNC(=O)CC(C)(C)C | CO[CH]NC(=O)CC(C)(C)C + [H] | 94.3 |
| carboxy | COCNC(=O)CC(=O)O | CO[CH]NC(=O)CC(=O)O + [H] | 94.4 |
| chloro | COCNC(=O)CCl | CO[CH]NC(=O)CCl + [H] | 94.5 |
| trifluoromethyl | COCNC(=O)CC(F)(F)F | CO[CH]NC(=O)CC(F)(F)F + [H] | 94.9 |
| fluoro | COCNC(=O)CF | CO[CH]NC(=O)CF + [H] | 94.7 |

| substituent | molecule | product | bond dissociation enthalpy (kcal/mol) |
| --- | --- | --- | --- |
| methoxycarbonyl | COC(=O)CC(=O)Nc1cccc(Cl)c1 | COC(=O)CC(=O)Nc1c[c]cc(Cl)c1 + [H] | 112.8 |
| ethyl | CCCC(=O)Nc1cccc(Cl)c1 | CCCC(=O)Nc1c[c]cc(Cl)c1 + [H] | 112.8 |
| acetyl | CC(=O)CC(=O)Nc1cccc(Cl)c1 | CC(=O)CC(=O)Nc1c[c]cc(Cl)c1 + [H] | 112.7 |
| isopropyl | CC(C)CC(=O)Nc1cccc(Cl)c1 | CC(C)CC(=O)Nc1c[c]cc(Cl)c1 + [H] | 112.8 |
| acetamido | CC(=O)NCC(=O)Nc1cccc(Cl)c1 | CC(=O)NCC(=O)Nc1c[c]cc(Cl)c1 + [H] | 112.7 |
| H | CC(=O)Nc1cccc(Cl)c1 | CC(=O)Nc1c[c]cc(Cl)c1 + [H] | 112.8 |
| mercapto | O=C(CS)Nc1cccc(Cl)c1 | O=C(CS)Nc1c[c]cc(Cl)c1 + [H] | 112.9 |
| amino | NCC(=O)Nc1cccc(Cl)c1 | NCC(=O)Nc1c[c]cc(Cl)c1 + [H] | 112.7 |
| formyl | O=CCC(=O)Nc1cccc(Cl)c1 | O=CCC(=O)Nc1c[c]cc(Cl)c1 + [H] | 112.8 |
| methylsulfonyl | CS(=O)(=O)CC(=O)Nc1cccc(Cl)c1 | CS(=O)(=O)CC(=O)Nc1c[c]cc(Cl)c1 + [H] | 113.2 |
| benzyl | O=C(CCc1ccccc1)Nc1cccc(Cl)c1 | O=C(CCc1ccccc1)Nc1c[c]cc(Cl)c1 + [H] | 112.8 |
| fluoro | O=C(CF)Nc1cccc(Cl)c1 | O=C(CF)Nc1c[c]cc(Cl)c1 + [H] | 112.9 |